Isomers, calculated (isolated molecules, 298.15 K):

C6H8FNO2 (±0.2 kcal/mol):

isomer                    enthalpy above the lowest of these (kcal/mol)
NC(=O)[C@@H](C=O)/C=C\CF  0.8
NC(=O)[C@@H](C=O)/C=C/CF  0.0

C10H19N (±0.5 kcal/mol):

isomer                     enthalpy above the lowest of these (kcal/mol)
C=C(C1CCCCC1)N(C)C         21.6
C=CC1(N(C)C)CCCCC1         28.7
C[C@@]12CCCC[C@@H]1CCNC2   0.0
C=C[C@@H]1CCCN[C@H]1C(C)C  17.6

C12H24N9OPS (±0.3 kcal/mol):

isomer                                                            enthalpy above the lowest of these (kcal/mol)
CN(Cc1nnn[nH]1)C(=O)N(C)[C@@H]1NCN[C@@H]2N[C@H](P(C)C)S[C@@H]21   4.4
CN(Cc1nnn[nH]1)C(=O)N(C)[C@@H]1NCN[C@@H]2N[C@@H](P(C)C)S[C@H]21   5.4
CN(Cc1nnn[nH]1)C(=O)N(C)[C@@H]1NCN[C@@H]2N[C@H](P(C)C)S[C@H]21    2.1
CN(Cc1nnn[nH]1)C(=O)N(C)[C@@H]1NCN[C@@H]2N[C@@H](P(C)C)S[C@@H]21  0.0

C11H13NO2 (±0.6 kcal/mol):

isomer                            enthalpy above the lowest of these (kcal/mol)
COC(Cc1ccc(C#N)cc1)OC             30.0
CC/C(C)=C/c1ccc([N+](=O)[O-])cc1  75.1
COc1ccc(/C(C)=C/C(N)=O)cc1        13.3
C/C(=C/CC(=O)O)c1ccc(N)cc1        0.0

C14H14ClN3O3S (±0.9 kcal/mol):

isomer                                               enthalpy above the lowest of these (kcal/mol)
CSC[C@@H](C)Oc1c(O)cnc2c(Cl)cc(N(O)C#N)cc12          0.0
CSc1cccc(/C=C/c2nc[nH]c2Cl)c1[C@@H](CO)[N+](=O)[O-]  18.3

C8H14O3 (±0.2 kcal/mol):

isomer                             enthalpy above the lowest of these (kcal/mol)
C=CCC[C@@H](O)[C@@H](O)[C@@H]1CO1  1.2
C=CCC[C@@H](O)[C@@H](O)[C@H]1CO1   0.8
C=CCC[C@@H](O)[C@H](O)[C@@H]1CO1   0.0
C=CCC[C@@H](O)[C@H](O)[C@H]1CO1    0.6